## Isomers, computed (isolated molecules, 298.15 K, ±0.8 kJ/mol)

### C4H7NOS

{"isomer": "S[N@@]1C[C@H]1[C@@H]1CO1", "delta_h_relative_to_the_lowest_isomer_listed_kj_per_mol": 8.9}
{"isomer": "S[N@@]1C[C@@H]1[C@H]1CO1", "delta_h_relative_to_the_lowest_isomer_listed_kj_per_mol": 5.1}
{"isomer": "S[N@@]1C[C@H]1[C@H]1CO1", "delta_h_relative_to_the_lowest_isomer_listed_kj_per_mol": 1.8}
{"isomer": "S[N@@]1C[C@@H]1[C@@H]1CO1", "delta_h_relative_to_the_lowest_isomer_listed_kj_per_mol": 0.0}

### C7H10O2

{"isomer": "OC1=CCC[C@@H]1[C@H]1CO1", "delta_h_relative_to_the_lowest_isomer_listed_kj_per_mol": 3.5}
{"isomer": "OC1=CCC[C@@H]1[C@@H]1CO1", "delta_h_relative_to_the_lowest_isomer_listed_kj_per_mol": 0.0}